Reaction thermochemistry, computed (gas phase, 298.15 K, ±0.6 kcal/mol)

reaction: type, ΔH (kcal/mol), ΔG (kcal/mol)
- O=CCNC(=O)OCF + O (water) → O=C(NCC(O)O)OCF: hydration of the carbonyl group, -9.5, 2.0
- O=CCNC(=O)OCF + O (water) → NCC=O + O=C(O)OCF: hydrolysis of the C(=O)-N bond, 8.1, 6.7
- O=CCNC(=O)OCF + C (methane) → CC=O (acetaldehyde) + CNC(=O)OCF: exchange of groups with methane, 2.5, -0.6
- O=CCNC(=O)OCF + ClCl (chlorine) → O=CCNC(=O)OC(F)Cl + Cl (hydrogen chloride): chlorination of a saturated carbon, -29.8, -29.2
- O=CCNC(=O)OCF + ClCl (chlorine) → O=CC(Cl)NC(=O)OCF + Cl (hydrogen chloride): chlorination of a saturated carbon, -29.2, -28.5
- O=CCNC(=O)OCF + CN (methylamine) → CN=CCNC(=O)OCF + O (water): imine formation with methylamine, -5.9, -4.4
- O=CCNC(=O)OCF + NO (hydroxylamine) → O=C(NCC=NO)OCF + O (water): oxime formation, -13.6, -12.2
- O=CCNC(=O)OCF + [H][H] (hydrogen) → O=C(NCCO)OCF: hydrogenation of the C=O bond, -19.3, -10.2